## Geometry (calculated, gas phase, Å, at the energy minimum)

38
C14H16ClN3O3S
H -1.606 0.625 -3.991
C -1.209 -0.666 2.253
H -1.405 1.958 -2.039
C 1.016 -0.757 3.484
N 0.547 1.968 -2.759
O -2.257 0.025 -0.404
H 2.307 0.799 -2.877
H 2.919 -0.041 -5.473
Cl -3.244 -2.371 5.923
O 1.659 -0.301 2.545
O 1.289 2.662 -5.233
H 0.676 1.103 -0.556
N -0.154 0.684 -0.940
H 1.355 -0.535 5.598
C -2.464 -1.718 4.522
C -0.584 1.258 -2.202
H 0.229 2.664 -3.427
H -4.277 -1.589 3.386
C -0.449 -0.972 3.410
H -3.165 -0.666 1.385
H -1.580 -0.614 -2.715
C 3.027 1.043 -5.482
H -0.545 -1.740 5.423
H 1.628 -2.166 4.991
H 2.795 -0.879 4.616
H 3.104 1.407 -6.501
H 3.940 1.289 -4.938
C -2.593 -0.897 2.266
C -1.093 0.181 -0.079
C 1.435 1.078 -3.468
C -1.104 -1.499 4.533
S 0.529 -0.497 -3.850
N -0.557 -0.140 1.152
C 1.868 1.696 -4.789
C 1.744 -1.108 4.757
H 0.444 -0.046 1.288
C -1.013 0.177 -3.196
C -3.211 -1.416 3.389

Structure: CC(=O)c1cc(Cl)ccc1NC(=O)N[C@@H]1CS[C@@H](C(C)=O)N1

38
C14H16ClN3O3S
H 2.177 -3.546 -3.440
C 0.530 3.739 2.533
C -0.204 1.546 1.782
N -1.653 -2.996 -1.879
O 0.657 2.461 -0.838
H 2.236 4.743 0.479
N -0.891 -1.278 -0.377
C -1.498 -2.593 -0.500
C -0.413 -3.448 -2.476
C 0.170 3.425 3.826
H -1.259 -4.571 0.319
H 0.611 5.363 0.203
C 0.762 3.216 0.123
Cl 0.403 4.584 5.091
C 1.552 -2.872 -4.025
H -0.496 -0.867 -1.210
H 2.138 -2.032 -4.384
H 1.545 4.703 -1.157
N -0.370 0.640 0.752
H -2.473 -2.565 -0.013
C 1.324 4.598 -0.100
H -2.073 -2.262 -2.436
H 0.953 4.710 2.333
H 1.165 -3.439 -4.873
H -0.657 1.939 5.130
C -0.377 2.180 4.115
C 0.400 -2.379 -3.199
C 0.354 2.817 1.491
C -0.653 -3.688 0.131
S 0.628 -4.064 -1.096
C -0.564 1.251 3.108
H -0.189 -3.347 1.051
O -1.381 -1.143 1.824
C -0.916 -0.629 0.817
H -0.991 0.288 3.325
H -0.605 -4.270 -3.168
O 0.110 -1.204 -3.114
H -0.049 0.989 -0.146

Structure: CC(=O)c1cc(Cl)ccc1NC(=O)N[C@@H]1CS[C@H](C(C)=O)N1

38
C17H16FNO3
H 5.910 4.664 0.693
H -3.405 -0.533 -3.136
H 5.297 3.869 -0.586
C -1.050 -0.643 0.950
C 4.086 3.816 1.058
C 4.030 1.308 0.801
C -2.607 -1.207 -1.289
H 4.246 3.885 2.136
H -1.737 0.576 -2.093
C 3.357 0.121 0.544
C 1.999 0.138 0.243
C -3.522 -3.264 -0.118
C 1.321 1.353 0.185
H -4.705 -4.559 1.070
H 3.443 4.657 0.777
N 5.401 3.834 0.420
H -1.927 -2.342 1.862
H 5.086 1.302 1.031
H 1.480 -0.788 0.036
C -0.964 0.198 -0.149
H 3.889 -0.819 0.578
H -4.308 -3.016 1.875
C -1.773 -0.096 -1.246
C -3.938 -3.807 1.225
H -3.084 -4.273 1.719
C 2.009 2.545 0.428
C -1.890 -1.739 0.967
H -3.094 -3.287 -2.889
H 1.465 3.478 0.359
C -2.659 -2.044 -0.157
O -3.880 -3.822 -1.140
C -3.423 -1.443 -2.539
F -0.334 -0.378 2.052
O -2.891 -2.467 -3.354
C 3.358 2.533 0.751
O -0.612 2.471 -0.588
C -0.112 1.434 -0.195
H -4.461 -1.655 -2.277

Structure: CC(=O)c1cc(F)c(C(=O)c2cccc(CN)c2)cc1CO